Calculated enthalpies of homolysis (isolated molecules, 298.15 K, machine-learned potential, ±3 kJ/mol):

**NC(=O)C1CC(C2CC2)CCC1=O**

bond: radicals formed | enthalpy of homolysis (kJ/mol)
- N-H: [NH]C(=O)C1CC(C2CC2)CCC1=O + [H] | 478.1
- C-H: NC(=O)C1CC(C2[CH]C2)CCC1=O + [H] | 455.7
- C-H: NC(=O)C1CC([C]2CC2)CCC1=O + [H] | 446.3
- C-N: [NH2] + O=[C]C1CC(C2CC2)CCC1=O | 421.8
- C-H: NC(=O)C1[CH]C(C2CC2)CCC1=O + [H] | 417.0
- C-H: NC(=O)C1CC(C2CC2)[CH]CC1=O + [H] | 415.5
- C-C: NC(=O)C1C[CH]CCC1=O + [CH]1CC1 | 414.0
- C-H: NC(=O)C1C[C](C2CC2)CCC1=O + [H] | 403.5
- C-H: NC(=O)C1CC(C2CC2)C[CH]C1=O + [H] | 379.3
- C-H: NC(=O)[C]1CC(C2CC2)CCC1=O + [H] | 362.0
- C-C: N[C]=O + O=C1[CH]CC(C2CC2)CC1 | 332.8

**NC(=O)C1CC(Cc2ccccc2)CCC1=O**

- N-H: [NH]C(=O)C1CC(Cc2ccccc2)CCC1=O + [H] | 474.3
- C-H: NC(=O)C1CC(Cc2cc[c]cc2)CCC1=O + [H] | 472.7
- C-H: NC(=O)C1CC(Cc2[c]cccc2)CCC1=O + [H] | 470.7
- C-H: NC(=O)C1CC(Cc2c[c]ccc2)CCC1=O + [H] | 469.8
- C-C: [CH2]C1CCC(=O)C(C(N)=O)C1 + [c]1ccccc1 | 433.7
- C-N: [NH2] + O=[C]C1CC(Cc2ccccc2)CCC1=O | 421.5
- C-H: NC(=O)C1[CH]C(Cc2ccccc2)CCC1=O + [H] | 416.1
- C-H: NC(=O)C1CC(Cc2ccccc2)[CH]CC1=O + [H] | 415.6
- C-H: NC(=O)C1C[C](Cc2ccccc2)CCC1=O + [H] | 405.8
- C-H: NC(=O)C1CC(Cc2ccccc2)C[CH]C1=O + [H] | 378.0
- C-H: NC(=O)C1CC([CH]c2ccccc2)CCC1=O + [H] | 366.1
- C-H: NC(=O)[C]1CC(Cc2ccccc2)CCC1=O + [H] | 360.9
- C-C: N[C]=O + O=C1[CH]CC(Cc2ccccc2)CC1 | 332.1
- C-C: NC(=O)C1C[CH]CCC1=O + [CH2]c1ccccc1 | 325.6